# Conformers of O=C(O)CNC(=O)OCC(=O)O, computed (isolated molecules, atoms numbered as in the SMILES, hydrogens last, ±0.4 kJ/mol)

conformer: shape | energy above the lowest (kJ/mol)
1: O1-C2-O3-H13 0°; O1-C2-C4-N5 2°; C2-C4-N5-C6 -164°; C4-N5-C6-O7 -8°; N5-C6-O8-C9 -173° | 0.0
2: O1-C2-O3-H13 1°; O1-C2-C4-N5 -5°; C2-C4-N5-C6 -81°; C4-N5-C6-O7 -15°; N5-C6-O8-C9 174° | 2.4
3: O1-C2-O3-H13 0°; O1-C2-C4-N5 5°; C2-C4-N5-C6 89°; C4-N5-C6-O7 15°; N5-C6-O8-C9 178° | 6.1
4: O1-C2-O3-H13 1°; O1-C2-C4-N5 -4°; C2-C4-N5-C6 -78°; C4-N5-C6-O7 -13°; N5-C6-O8-C9 -172°; hydrogen bond O12-H···O7 1.79 Å | 7.1
5: O1-C2-O3-H13 0°; O1-C2-C4-N5 -1°; C2-C4-N5-C6 -177°; C4-N5-C6-O7 179°; N5-C6-O8-C9 171°; hydrogen bond O12-H···O7 1.76 Å | 9.9